Distorted molecules: calculated positions (Å) and forces (eV/Å, ±0.009); atoms in the order of the SMILES, hydrogens last

# C=C(S)/C=C/c1ccc(F)cc1

Energy above the relaxed shape: 0.475 eV

atom x y z Fx Fy Fz
C1 3.135 -2.417 -1.094 7.040 -0.938 -0.331
C2 1.911 -2.255 -1.046 -9.406 1.472 0.529
S3 0.770 -3.452 -1.816 0.654 0.153 0.029
C4 1.224 -1.049 -0.436 1.044 -0.638 -0.288
C5 -0.072 -0.700 -0.473 0.237 -0.349 -0.193
C6 -0.662 0.489 0.144 0.034 0.058 0.046
C7 -1.988 0.812 -0.157 -0.007 -0.016 -0.003
C8 -2.606 1.931 0.388 0.054 0.020 0.023
C9 -1.876 2.728 1.249 -0.017 -0.022 -0.013
F10 -2.459 3.810 1.788 0.007 -0.001 -0.003
C11 -0.561 2.442 1.580 -0.013 0.012 0.004
C12 0.038 1.322 1.026 -0.038 -0.004 -0.010
H13 3.571 -3.309 -1.519 0.151 0.019 0.007
H14 3.797 -1.649 -0.721 0.148 -0.030 0.022
H15 -0.150 -3.516 -0.845 0.153 0.122 0.086
H16 1.943 -0.417 0.073 -0.043 0.139 0.092
H17 -0.759 -1.327 -1.030 -0.001 0.013 0.004
H18 -2.545 0.178 -0.834 0.002 -0.006 -0.002
H19 -3.629 2.186 0.157 -0.023 0.001 -0.005
H20 -0.032 3.087 2.265 0.005 0.004 0.003
H21 1.058 1.091 1.295 0.019 -0.007 0.003

Bond to hydrogen, length, relaxed length, force on H away from its neighbour:
C1–H13 1.080 1.080 0.043
C1–H14 1.080 1.080 0.077
S3–H15 1.339 1.339 -0.049
C4–H16 1.084 1.084 0.096
C5–H17 1.084 1.084 -0.009
C7–H18 1.082 1.082 0.004
C8–H19 1.079 1.079 0.023
C11–H20 1.079 1.079 0.007
C12–H21 1.080 1.080 0.020

# O=Cc1ccc(Oc2ccccc2)[nH]1

Energy above the relaxed shape: 1.691 eV

atom x y z Fx Fy Fz
O1 -4.066 0.467 3.139 -0.432 -0.283 0.819
C2 -4.151 0.560 1.947 2.910 0.589 -2.709
C3 -2.918 0.419 1.030 -3.138 -0.458 4.258
C4 -2.725 0.476 -0.298 1.330 -0.053 0.162
C5 -1.350 0.169 -0.504 -0.243 0.481 1.210
C6 -0.775 -0.014 0.773 -2.002 -0.470 -1.575
O7 0.445 -0.387 1.129 1.768 -0.732 -0.579
C8 1.422 -0.429 0.054 -2.911 6.889 2.127
C9 1.809 0.866 -0.435 -0.640 -1.568 1.929
C10 2.871 0.920 -1.267 -0.205 -1.553 -0.993
C11 3.387 -0.294 -1.708 3.138 -2.250 -2.332
C12 2.996 -1.600 -1.227 0.865 4.861 -1.622
C13 1.965 -1.519 -0.345 0.027 -7.711 0.989
N14 -1.790 0.048 1.704 2.777 -0.161 0.849
H15 -4.992 0.883 1.358 -1.212 0.005 0.155
H16 -3.455 0.835 -0.961 -0.589 0.065 -0.962
H17 -0.892 0.204 -1.448 0.798 -0.116 -0.688
H18 1.388 1.734 0.015 -0.465 0.438 0.046
H19 3.181 1.812 -1.720 0.567 1.119 -0.295
H20 4.255 -0.279 -2.541 -2.047 0.066 2.068
H21 3.469 -2.450 -1.618 0.258 -1.065 -0.135
H22 1.598 -2.502 0.103 0.324 1.454 -0.500
H23 -1.619 -0.093 2.746 -0.879 0.450 -2.222

Bond to hydrogen, length, relaxed length, force on H away from its neighbour:
C2–H15 1.076 1.101 0.864
C4–H16 1.049 1.077 1.040
C5–H17 1.050 1.074 0.963
C9–H18 1.065 1.081 0.560
C10–H19 1.047 1.080 1.248
C11–H20 1.203 1.081 -2.908
C12–H21 1.048 1.081 1.030
C13–H22 1.141 1.080 -1.553
N14–H23 1.065 1.004 -2.374